Bonds broken and formed, computed (isolated molecules, 298.15 K, bond dissociation enthalpies in kJ/mol, ±3 kJ/mol)

CC(C)(Cl)CC(F)(F)F + methane (C) → CC(C)(C)CC(F)(F)F + hydrogen chloride (Cl): ΔH -8 kJ/mol
  broken: C-Cl in CC(C)(Cl)CC(F)(F)F 341, C-H in methane (C) 438
  formed: C-C in CC(C)(C)CC(F)(F)F 356, Cl-H in hydrogen chloride (Cl) 431

CCc1c[nH]c2cc(Cc3ccccc3)ccc12 + chloromethane (CCl) → CCc1c[nH]c2cc(C)ccc12 + chloromethylbenzene (ClCc1ccccc1): ΔH -1 kJ/mol
  broken: C-C in CCc1c[nH]c2cc(Cc3ccccc3)ccc12 380, C-Cl in chloromethane (CCl) 350
  formed: C-C in CCc1c[nH]c2cc(C)ccc12 431, C-Cl in chloromethylbenzene (ClCc1ccccc1) 300